**Computed enthalpies of isomers (gas phase, 298.15 K, ±0.3 kcal/mol)**

C7H6O:

{"isomer": "C#C/C(C=O)=C\\C=C", "enthalpy_above_the_lowest_of_these_kcal_per_mol": 0.0}
{"isomer": "C#CCCC#CC=O", "enthalpy_above_the_lowest_of_these_kcal_per_mol": 21.9}
{"isomer": "C#CC=C=C[C@H]1CO1", "enthalpy_above_the_lowest_of_these_kcal_per_mol": 41.6}
{"isomer": "C#CC1C=COC=C1", "enthalpy_above_the_lowest_of_these_kcal_per_mol": 4.2}

C9H14O2S:

{"isomer": "C=C[C@H](CO)S/C=C/CC(C)=O", "enthalpy_above_the_lowest_of_these_kcal_per_mol": 2.5}
{"isomer": "C=C[C@H](CO)S/C=C\\CC(C)=O", "enthalpy_above_the_lowest_of_these_kcal_per_mol": 0.0}